Conformers (calculated, isolated molecules, atoms numbered as in the SMILES, hydrogens last, ±0.4 kJ/mol)

**C=COCc1cc(OC2CC2)ncc1C(=O)Nc1nnc(Cl)[nH]1**

conformer: shape | relative energy (kJ/mol)
- 1: C1-C2-O3-C4 -1°; C2-O3-C4-C5 179°; O3-C4-C5-C6 -105°; C6-C7-O8-C9 178°; C7-O8-C9-C10 -90°; hydrogen bond N23-H···O16 2.06 Å | 0.0
- 2: C1-C2-O3-C4 -2°; C2-O3-C4-C5 -173°; O3-C4-C5-C6 -122°; C6-C7-O8-C9 177°; C7-O8-C9-C10 -157°; hydrogen bond N23-H···O16 2.07 Å | 7.4
- 3: C1-C2-O3-C4 177°; C2-O3-C4-C5 145°; O3-C4-C5-C6 127°; C6-C7-O8-C9 -176°; C7-O8-C9-C10 88°; hydrogen bond N23-H···O16 2.07 Å | 14.0
- 4: C1-C2-O3-C4 -172°; C2-O3-C4-C5 -178°; O3-C4-C5-C6 -10°; C6-C7-O8-C9 177°; C7-O8-C9-C10 -88°; hydrogen bond N23-H···O16 2.08 Å | 14.1
- 5: C1-C2-O3-C4 1°; C2-O3-C4-C5 175°; O3-C4-C5-C6 130°; C6-C7-O8-C9 179°; C7-O8-C9-C10 -91°; hydrogen bond N23-H···O16 2.08 Å | 16.6

**C=COCc1cnccc1OC(F)(F)F**

- 1: C1-C2-O3-C4 0°; C2-O3-C4-C5 -180°; O3-C4-C5-C6 0°; C9-C10-O11-C12 -1°; C10-O11-C12-F13 -60° | 0.0
- 2: C1-C2-O3-C4 1°; C2-O3-C4-C5 178°; O3-C4-C5-C6 103°; C9-C10-O11-C12 3°; C10-O11-C12-F13 -62° | 1.1
- 3: C1-C2-O3-C4 4°; C2-O3-C4-C5 -79°; O3-C4-C5-C6 -12°; C9-C10-O11-C12 -3°; C10-O11-C12-F13 -179° | 2.3
- 4: C1-C2-O3-C4 5°; C2-O3-C4-C5 -79°; O3-C4-C5-C6 -12°; C9-C10-O11-C12 9°; C10-O11-C12-F13 57° | 2.4
- 5: C1-C2-O3-C4 -2°; C2-O3-C4-C5 -178°; O3-C4-C5-C6 -104°; C9-C10-O11-C12 -73°; C10-O11-C12-F13 -175° | 4.4

**C=CO/N=C(\B(O)O)[C@]1(C=O)C[C@H]1C=C**

- 1: C1-C2-O3-N4 -2°; C2-O3-N4-C5 179°; N4-C5-B6-O7 -28°; C5-B6-O7-H19 7°; C5-B6-O8-H20 179° | 0.0
- 2: C1-C2-O3-N4 -4°; C2-O3-N4-C5 173°; N4-C5-B6-O7 42°; C5-B6-O7-H19 -15°; C5-B6-O8-H20 5°; hydrogen bond O8-H···O11 1.82 Å | 3.2
- 3: C1-C2-O3-N4 -178°; C2-O3-N4-C5 -180°; N4-C5-B6-O7 -174°; C5-B6-O7-H19 4°; C5-B6-O8-H20 -2° | 10.3
- 4: C1-C2-O3-N4 178°; C2-O3-N4-C5 179°; N4-C5-B6-O7 163°; C5-B6-O7-H19 7°; C5-B6-O8-H20 3° | 12.7
- 5: C1-C2-O3-N4 -177°; C2-O3-N4-C5 180°; N4-C5-B6-O7 -158°; C5-B6-O7-H19 -3°; C5-B6-O8-H20 -5° | 13.6

**C=CO/N=C(/C(=O)O)n1ccc(Oc2nnc(F)n2CC)n1**

- 1: C1-C2-O3-N4 172°; C2-O3-N4-C5 -177°; N4-C5-C6-O7 -179°; C5-C6-O8-H26 -1°; N4-C5-N9-C10 -143°; hydrogen bond O8-H···N4 2.00 Å | 0.0
- 2: C1-C2-O3-N4 -178°; C2-O3-N4-C5 -179°; N4-C5-C6-O7 -178°; C5-C6-O8-H26 -1°; N4-C5-N9-C10 -146°; hydrogen bond O8-H···N4 1.99 Å | 1.3
- 3: C1-C2-O3-N4 -177°; C2-O3-N4-C5 180°; N4-C5-C6-O7 -93°; C5-C6-O8-H26 180°; N4-C5-N9-C10 7° | 3.2
- 4: C1-C2-O3-N4 3°; C2-O3-N4-C5 -175°; N4-C5-C6-O7 -71°; C5-C6-O8-H26 179°; N4-C5-N9-C10 -11° | 4.2
- 5: C1-C2-O3-N4 0°; C2-O3-N4-C5 -178°; N4-C5-C6-O7 -70°; C5-C6-O8-H26 179°; N4-C5-N9-C10 -13° | 4.3

**C=CO/N=C(\C(=O)O)n1ccc(Oc2nnc(F)n2CC)n1**

- 1: C1-C2-O3-N4 -1°; C2-O3-N4-C5 178°; N4-C5-C6-O7 92°; C5-C6-O8-H26 179°; N4-C5-N9-C10 -5° | 0.0
- 2: C1-C2-O3-N4 -178°; C2-O3-N4-C5 179°; N4-C5-C6-O7 -90°; C5-C6-O8-H26 -179°; N4-C5-N9-C10 4° | 0.3
- 3: C1-C2-O3-N4 180°; C2-O3-N4-C5 177°; N4-C5-C6-O7 96°; C5-C6-O8-H26 179°; N4-C5-N9-C10 -10° | 0.3
- 4: C1-C2-O3-N4 180°; C2-O3-N4-C5 178°; N4-C5-C6-O7 -88°; C5-C6-O8-H26 -180°; N4-C5-N9-C10 1° | 0.6
- 5: C1-C2-O3-N4 -2°; C2-O3-N4-C5 176°; N4-C5-C6-O7 99°; C5-C6-O8-H26 -180°; N4-C5-N9-C10 -8° | 2.5

**C=CO/N=C(/N)c1cnc(C(=C)N)c2c(C(C)(C)C)c[nH]c12**

- 1: C1-C2-O3-N4 10°; C2-O3-N4-C5 -144°; N4-C5-N6-H26 -7°; N4-C5-C7-C8 -133°; N9-C10-C11-C12 -114° | 0.0
- 2: C1-C2-O3-N4 178°; C2-O3-N4-C5 178°; N4-C5-N6-H26 -141°; N4-C5-C7-C8 -139°; N9-C10-C11-C12 -116° | 0.9
- 3: C1-C2-O3-N4 -1°; C2-O3-N4-C5 167°; N4-C5-N6-H26 -8°; N4-C5-C7-C8 -138°; N9-C10-C11-C12 -116° | 2.4
- 4: C1-C2-O3-N4 -1°; C2-O3-N4-C5 -179°; N4-C5-N6-H26 8°; N4-C5-C7-C8 -46°; N9-C10-C11-C12 115° | 7.0
- 5: C1-C2-O3-N4 -179°; C2-O3-N4-C5 -180°; N4-C5-N6-H26 8°; N4-C5-C7-C8 -45°; N9-C10-C11-C12 115° | 7.1